## Calculated geometry (gas phase, Å, at the energy minimum)

33
C11H20N2
H 0.512 -1.690 -0.991
C 1.062 1.149 -1.162
C 1.253 2.412 -0.317
H 2.061 3.027 -0.722
C -0.398 -1.065 -1.041
C -1.747 -2.899 -0.465
H -0.590 -1.372 -3.067
H -0.469 1.739 1.803
H 2.328 3.960 1.526
H 0.759 0.950 2.792
H 0.342 3.016 -0.356
H 1.828 3.187 2.864
H -0.964 -3.625 -0.237
C -0.648 -1.167 1.354
N 1.598 3.363 1.895
H -2.687 -3.277 -0.068
H -0.956 0.913 -0.521
C 0.346 -0.052 0.915
H -2.868 -2.589 -2.329
H -1.348 -0.811 2.110
H -2.231 -0.876 -0.060
H -0.111 -2.017 1.779
H 0.812 1.425 -2.188
H 1.992 0.572 -1.196
H 2.499 1.559 1.192
N -1.170 -1.325 -2.242
C 0.480 1.198 1.763
C -1.355 -1.524 0.044
C 1.545 2.106 1.151
H -1.347 -3.449 -2.551
C -0.036 0.315 -0.535
H 1.341 -0.510 0.856
C -1.832 -2.642 -1.997
SMILES: N[C@@H]1CC[C@@H]2[C@@H](C1)C[C@@H]1CCN[C@H]12

48
C14H27N5O2
O 0.850 -1.016 -4.231
O 2.232 -1.239 -2.474
N -1.563 2.832 -3.656
C 0.823 0.873 2.090
H 0.097 -3.339 1.156
H 1.812 0.647 -0.947
H 0.167 1.070 -0.509
C -0.823 0.616 -2.790
H 0.396 2.107 -3.764
N -0.035 -1.902 2.724
H -1.745 2.508 -4.598
H 2.034 -2.273 2.399
H 2.695 -1.709 -3.176
H -1.910 0.989 -0.951
H -2.413 -0.468 -1.795
H 2.485 -0.222 1.268
C -2.093 0.562 -1.941
H 0.084 0.719 4.131
H 2.814 -0.511 3.788
H -0.243 0.942 1.874
C -2.765 2.687 -2.850
C 1.422 -0.402 1.460
C 1.730 -0.640 3.817
H 0.433 -1.216 5.274
H -1.028 0.116 -3.736
H -2.579 3.188 -1.897
H -3.485 0.867 -3.395
H -0.058 -2.577 3.478
N -3.181 1.326 -2.544
H 1.403 -1.684 -0.236
C 1.041 0.725 3.610
C 0.779 -0.877 0.156
C 1.339 -1.440 2.576
H 1.636 1.537 4.029
H -0.158 2.569 -2.157
H -1.533 -2.916 1.699
C -0.542 -2.510 1.499
H 1.294 1.770 1.689
N 1.412 -1.348 5.051
H -0.996 -1.897 -0.512
C 1.092 -0.794 -3.063
N 0.304 -0.107 -2.198
H -1.306 -0.674 0.719
C -0.456 2.073 -3.086
C -0.610 -1.456 0.407
C 0.796 0.256 -0.867
H 1.936 -0.964 5.825
H -3.585 3.200 -3.348
SMILES: N[C@@H]1CC[C@@H]2[C@H](CN(C(=O)O)C3CNCNC3)CCN[C@@H]21

57
C19H33FN2O2
H -3.226 -0.008 0.694
C -2.179 2.542 1.450
C -1.497 0.076 -1.343
H 3.417 -3.335 -0.688
C 0.175 0.725 0.502
H -3.149 1.124 2.837
C -1.306 0.688 0.052
C -0.990 0.943 -2.516
O -1.649 3.942 3.366
O 2.137 -3.952 0.834
H -1.922 -0.865 1.518
C 1.201 -2.584 -1.966
H -1.176 4.450 1.482
H 1.189 -2.870 2.184
H -2.881 1.979 -0.457
H -3.153 3.034 1.476
H 0.811 1.518 -3.304
H -0.786 2.996 -3.123
H -1.392 1.072 2.866
N 1.486 -1.605 -0.931
F 0.174 -0.775 2.344
H 3.104 -5.067 -0.501
C 2.645 -4.080 -0.483
H 0.657 -4.487 -1.079
H -1.048 -0.916 -1.419
C -2.229 0.102 1.130
H -1.689 3.159 3.919
H -2.573 -0.064 -1.486
H 3.699 -1.844 0.856
C -2.259 1.194 2.213
C 2.905 -1.709 1.586
H 1.279 -0.678 -1.281
C -1.889 2.116 -0.008
C -1.341 2.428 -2.371
N 0.466 0.787 -2.694
H -1.521 4.032 -0.950
H -0.072 3.070 -0.717
H -0.174 -2.258 0.262
H 0.301 1.498 1.260
C -1.215 3.537 2.075
C 1.746 -2.669 1.272
H 0.152 -2.557 -2.300
H 0.649 -0.083 -3.182
C 0.824 -0.508 1.116
H 0.787 1.037 -0.343
C 0.834 -1.833 0.349
C -1.133 3.012 -0.971
H -2.399 2.544 -2.619
H 1.805 -4.599 -2.397
C 1.533 -4.009 -1.520
H 3.315 -1.914 2.572
H 1.820 -2.319 -2.827
H -0.198 3.138 2.131
H 2.786 0.276 0.682
C 2.300 -0.296 1.470
H 2.359 0.278 2.393
H -1.511 0.587 -3.412
SMILES: N[C@@H]1CC[C@@H]2[C@H](CO)CC[C@@]2(C[C@]2(F)CC[C@@H]3OCCCN[C@@H]32)C1

28
C9H17NS
S 2.446 3.134 0.306
C 0.690 -1.615 0.220
H 0.182 -1.850 1.158
H -0.340 -3.175 -0.882
H 3.320 3.111 1.319
H -3.246 -1.281 -0.034
H 0.907 2.540 2.026
H -1.004 0.352 0.991
C 1.169 2.090 1.071
H 1.211 0.240 2.203
H 0.246 2.395 -0.882
H 1.651 -2.133 0.226
C -0.055 2.072 0.119
H -0.844 2.744 0.456
H 1.401 0.111 -0.825
H 0.407 -1.948 -1.888
H -1.945 -1.670 -2.042
H 2.670 0.486 1.238
C -0.153 -2.101 -0.961
C -1.492 -1.371 -1.089
C -1.300 0.149 -1.113
N -2.340 -1.725 0.054
C 0.876 -0.114 0.114
C -0.468 0.605 0.070
H -2.505 -2.723 0.068
H -0.792 0.426 -2.042
C 1.588 0.612 1.247
H -2.278 0.640 -1.126
SMILES: N[C@@H]1CC[C@@H]2C[C@@H](S)C[C@H]2C1

28
C9H17NS
H -1.420 -0.764 2.336
C 0.968 0.256 -0.873
H 1.404 0.582 0.078
H 0.557 3.328 -2.062
C 0.115 -0.992 -0.653
H 1.913 -2.024 0.058
C 0.171 1.410 -1.461
H -1.815 -1.554 0.088
H 2.591 -2.120 2.686
H -1.573 2.578 -0.965
H -0.235 1.092 -2.428
N 1.076 2.526 -1.726
H -2.712 0.792 0.371
C -1.911 0.545 -0.329
C -0.636 -0.606 1.597
H 1.805 0.018 -1.531
H -0.596 2.104 0.413
C 0.835 -2.027 0.217
S 1.826 -1.022 2.688
H -0.148 -1.409 -1.628
C -1.153 -0.685 0.158
H 0.086 -2.565 2.191
C -0.999 1.750 -0.541
H -0.209 0.381 1.788
C 0.464 -1.682 1.680
H 0.468 -3.029 -0.012
H -2.393 0.304 -1.280
H 1.521 2.813 -0.862
SMILES: N[C@@H]1CC[C@@H]2C[C@H](S)C[C@@H]2C1

28
C9H17NS
S 0.409 1.862 3.501
H 0.279 -0.851 2.737
H -1.045 0.224 0.969
H -2.024 -2.042 -3.040
C -0.483 -0.063 -2.228
H 1.876 2.433 0.567
N -1.473 -2.284 -2.226
C -1.240 -1.099 -1.403
C 0.781 -0.417 1.875
H 1.589 0.255 -0.513
H 0.465 -2.005 -0.473
C 1.288 1.019 2.151
H -1.086 0.219 -3.095
H 0.464 1.870 -2.025
C 0.666 0.751 -0.182
C -0.112 -0.262 0.652
H 0.424 -0.538 -2.612
H 0.168 2.484 0.983
H -2.178 -0.635 -1.064
H -1.033 -2.212 0.433
H -2.006 -2.971 -1.708
C -0.113 1.176 -1.412
H 2.347 1.021 2.397
H 0.855 1.096 4.503
C -0.452 -1.498 -0.157
H 1.631 -1.056 1.620
C 1.024 1.817 0.848
H -1.020 1.704 -1.098
SMILES: N[C@@H]1CC[C@H]2C[C@@H](S)C[C@@H]2C1